Bond strengths, computed (gas phase, 298.15 K, ±0.02 eV)

CSC1CCCC(C(C)C)C1:

{"bond": "C-S", "radicals_formed": "[CH3] + CC(C)C1CCCC([S])C1", "bond_dissociation_enthalpy_ev": 3.191}
{"bond": "C-S", "radicals_formed": "C[S] + CC(C)C1C[CH]CCC1", "bond_dissociation_enthalpy_ev": 3.151}
{"bond": "C-C", "radicals_formed": "CSC1C[CH]CCC1 + C[CH]C", "bond_dissociation_enthalpy_ev": 3.708}
{"bond": "C-C", "radicals_formed": "C[CH]C1CCCC(SC)C1 + [CH3]", "bond_dissociation_enthalpy_ev": 3.768}
{"bond": "C-H", "radicals_formed": "[CH2]SC1CCCC(C(C)C)C1 + [H]", "bond_dissociation_enthalpy_ev": 4.039}
{"bond": "C-H", "radicals_formed": "CS[C]1CCCC(C(C)C)C1 + [H]", "bond_dissociation_enthalpy_ev": 4.006}
{"bond": "C-H", "radicals_formed": "CSC1[CH]CCC(C(C)C)C1 + [H]", "bond_dissociation_enthalpy_ev": 4.262}
{"bond": "C-H", "radicals_formed": "CSC1C[CH]CC(C(C)C)C1 + [H]", "bond_dissociation_enthalpy_ev": 4.280}
{"bond": "C-H", "radicals_formed": "CSC1CC[CH]C(C(C)C)C1 + [H]", "bond_dissociation_enthalpy_ev": 4.286}
{"bond": "C-H", "radicals_formed": "CSC1CCC[C](C(C)C)C1 + [H]", "bond_dissociation_enthalpy_ev": 4.197}
{"bond": "C-H", "radicals_formed": "CSC1CCCC([C](C)C)C1 + [H]", "bond_dissociation_enthalpy_ev": 4.177}
{"bond": "C-H", "radicals_formed": "[CH2]C(C)C1CCCC(SC)C1 + [H]", "bond_dissociation_enthalpy_ev": 4.394}
{"bond": "C-H", "radicals_formed": "CSC1[CH]C(C(C)C)CCC1 + [H]", "bond_dissociation_enthalpy_ev": 4.246}

CSC1CCCC(C)C1:

{"bond": "C-S", "radicals_formed": "[CH3] + CC1CCCC([S])C1", "bond_dissociation_enthalpy_ev": 3.192}
{"bond": "C-S", "radicals_formed": "C[S] + CC1C[CH]CCC1", "bond_dissociation_enthalpy_ev": 3.152}
{"bond": "C-C", "radicals_formed": "CSC1C[CH]CCC1 + [CH3]", "bond_dissociation_enthalpy_ev": 3.872}
{"bond": "C-H", "radicals_formed": "[CH2]SC1CCCC(C)C1 + [H]", "bond_dissociation_enthalpy_ev": 4.040}
{"bond": "C-H", "radicals_formed": "CS[C]1CCCC(C)C1 + [H]", "bond_dissociation_enthalpy_ev": 4.010}
{"bond": "C-H", "radicals_formed": "CSC1[CH]CCC(C)C1 + [H]", "bond_dissociation_enthalpy_ev": 4.259}
{"bond": "C-H", "radicals_formed": "CSC1C[CH]CC(C)C1 + [H]", "bond_dissociation_enthalpy_ev": 4.289}
{"bond": "C-H", "radicals_formed": "CSC1CC[CH]C(C)C1 + [H]", "bond_dissociation_enthalpy_ev": 4.312}
{"bond": "C-H", "radicals_formed": "CSC1CCC[C](C)C1 + [H]", "bond_dissociation_enthalpy_ev": 4.214}
{"bond": "C-H", "radicals_formed": "[CH2]C1CCCC(SC)C1 + [H]", "bond_dissociation_enthalpy_ev": 4.415}
{"bond": "C-H", "radicals_formed": "CSC1[CH]C(C)CCC1 + [H]", "bond_dissociation_enthalpy_ev": 4.273}

CSC1CCCC(C=O)C1:

{"bond": "C-S", "radicals_formed": "[CH3] + O=CC1CCCC([S])C1", "bond_dissociation_enthalpy_ev": 3.198}
{"bond": "C-S", "radicals_formed": "C[S] + O=CC1C[CH]CCC1", "bond_dissociation_enthalpy_ev": 3.144}
{"bond": "C-C", "radicals_formed": "CSC1C[CH]CCC1 + [CH]=O", "bond_dissociation_enthalpy_ev": 3.584}
{"bond": "C-H", "radicals_formed": "[CH2]SC1CCCC(C=O)C1 + [H]", "bond_dissociation_enthalpy_ev": 4.049}
{"bond": "C-H", "radicals_formed": "CS[C]1CCCC(C=O)C1 + [H]", "bond_dissociation_enthalpy_ev": 4.003}
{"bond": "C-H", "radicals_formed": "CSC1[CH]CCC(C=O)C1 + [H]", "bond_dissociation_enthalpy_ev": 4.259}
{"bond": "C-H", "radicals_formed": "CSC1C[CH]CC(C=O)C1 + [H]", "bond_dissociation_enthalpy_ev": 4.302}
{"bond": "C-H", "radicals_formed": "CSC1CC[CH]C(C=O)C1 + [H]", "bond_dissociation_enthalpy_ev": 4.313}
{"bond": "C-H", "radicals_formed": "CSC1CCC[C](C=O)C1 + [H]", "bond_dissociation_enthalpy_ev": 3.753}
{"bond": "C-H", "radicals_formed": "CSC1CCCC([C]=O)C1 + [H]", "bond_dissociation_enthalpy_ev": 3.869}
{"bond": "C-H", "radicals_formed": "CSC1[CH]C(C=O)CCC1 + [H]", "bond_dissociation_enthalpy_ev": 4.304}

CSC1CCCC(CO)C1:

{"bond": "C-S", "radicals_formed": "[CH3] + OCC1CCCC([S])C1", "bond_dissociation_enthalpy_ev": 3.189}
{"bond": "C-S", "radicals_formed": "C[S] + OCC1C[CH]CCC1", "bond_dissociation_enthalpy_ev": 3.160}
{"bond": "C-C", "radicals_formed": "CSC1C[CH]CCC1 + [CH2]O", "bond_dissociation_enthalpy_ev": 3.729}
{"bond": "C-O", "radicals_formed": "[CH2]C1CCCC(SC)C1 + [OH]", "bond_dissociation_enthalpy_ev": 4.091}
{"bond": "C-H", "radicals_formed": "[CH2]SC1CCCC(CO)C1 + [H]", "bond_dissociation_enthalpy_ev": 4.048}
{"bond": "C-H", "radicals_formed": "CS[C]1CCCC(CO)C1 + [H]", "bond_dissociation_enthalpy_ev": 4.021}
{"bond": "C-H", "radicals_formed": "CSC1[CH]CCC(CO)C1 + [H]", "bond_dissociation_enthalpy_ev": 4.265}
{"bond": "C-H", "radicals_formed": "CSC1C[CH]CC(CO)C1 + [H]", "bond_dissociation_enthalpy_ev": 4.296}
{"bond": "C-H", "radicals_formed": "CSC1CC[CH]C(CO)C1 + [H]", "bond_dissociation_enthalpy_ev": 4.321}
{"bond": "C-H", "radicals_formed": "CSC1CCC[C](CO)C1 + [H]", "bond_dissociation_enthalpy_ev": 4.240}
{"bond": "C-H", "radicals_formed": "CSC1CCCC([CH]O)C1 + [H]", "bond_dissociation_enthalpy_ev": 4.136}
{"bond": "O-H", "radicals_formed": "CSC1CCCC(C[O])C1 + [H]", "bond_dissociation_enthalpy_ev": 4.536}
{"bond": "C-H", "radicals_formed": "CSC1[CH]C(CO)CCC1 + [H]", "bond_dissociation_enthalpy_ev": 4.337}